## Geometry (calculated, gas phase, Å, at the energy minimum)

### C#CCC[C@@H]([SiH3])CC=O, C7H12OSi

21
C7H12OSi
C -3.5090 0.1888 -0.7919
C -2.4588 0.7798 -0.8294
C -1.1737 1.4771 -0.8402
C -0.2502 1.0225 0.2941
C 0.1072 -0.4662 0.2247
Si 1.0471 -0.8985 -1.3635
C 0.8317 -0.9145 1.4919
C 2.2381 -0.4073 1.6197
O 2.8317 0.1550 0.7295
H -4.4388 -0.3226 -0.7715
H -1.3524 2.5494 -0.7566
H -0.6916 1.3180 -1.8076
H -0.7454 1.2311 1.2468
H 0.6599 1.6232 0.2599
H -0.8309 -1.0270 0.1791
H 0.0726 -1.3708 -2.3731
H 1.9997 -1.9984 -1.1090
H 1.7450 0.2686 -1.9320
H 0.2858 -0.6090 2.3915
H 0.8985 -2.0069 1.5489
H 2.7337 -0.5924 2.5886

Rotational constants (GHz): 2.355, 0.782, 0.715

### C=C(C)[C@@H](C)CC=O, C7H12O

20
C7H12O
C 0.5736 -1.3445 1.6166
C 0.4993 -0.2916 0.7993
C 1.6869 0.5877 0.5358
C -0.7930 0.0413 0.0888
C -1.3743 1.3774 0.5467
C -0.6027 0.0475 -1.4355
C -0.0097 -1.2448 -1.9169
O 1.0011 -1.3285 -2.5720
H 1.4922 -1.5947 2.1293
H -0.2832 -1.9821 1.7900
H 1.9800 0.5423 -0.5143
H 2.5379 0.2754 1.1367
H 1.4687 1.6305 0.7686
H -1.5097 -0.7462 0.3366
H -0.7135 2.2025 0.2822
H -1.5169 1.3874 1.6262
H -2.3372 1.5580 0.0691
H 0.0387 0.8678 -1.7557
H -1.5797 0.1730 -1.9113
H -0.5582 -2.1583 -1.6204

Rotational constants (GHz): 2.440, 1.581, 1.263

### C=C(C)[C@@H](CC#N)CC=O, C8H11NO

21
C8H11NO
C 0.4535 -2.4080 0.6222
C -0.0221 -1.3318 -0.0086
C -1.0688 -1.4464 -1.0792
C 0.4900 0.0417 0.3588
C 1.2111 0.7411 -0.8146
C 0.2962 1.3179 -1.7995
N -0.4566 1.7849 -2.5430
C -0.6168 0.9159 0.9424
C -0.1194 2.1664 1.6131
O 1.0464 2.4590 1.7329
H 0.0941 -3.3998 0.3843
H 1.2119 -2.3229 1.3885
H -1.9388 -0.8276 -0.8563
H -1.3985 -2.4778 -1.1791
H -0.6914 -1.1134 -2.0464
H 1.2506 -0.0840 1.1304
H 1.8232 1.5509 -0.4211
H 1.8685 0.0334 -1.3187
H -1.3449 1.2159 0.1828
H -1.1837 0.3563 1.6930
H -0.9044 2.8280 2.0180

Rotational constants (GHz): 1.534, 1.123, 0.792